Calculated reaction enthalpies from bond strengths (gas phase, 298.15 K, bond dissociation enthalpies in kcal/mol, ±0.7 kcal/mol)

O=[N+]([O-])C1CCCC(Cc2ccccc2)C1 + OO → Oc1ccccc1 + O=[N+]([O-])C1CCCC(CO)C1
Broken: C-C in O=[N+]([O-])C1CCCC(Cc2ccccc2)C1 103.7, O-O in OO 50.1
Formed: C-O in Oc1ccccc1 111.3, C-O in O=[N+]([O-])C1CCCC(CO)C1 94.5
ΔH = 153.8 - 205.8 = -52.0 kcal/mol